## Computed enthalpies of isomers (gas phase, 298.15 K)

### C9H13BO3 (±0.2 kcal/mol)

| isomer | relative enthalpy (kcal/mol) |
| --- | --- |
| C=C[C@H](OC/C=C\C#CC)B(O)O | 0.0 |
| C=C[C@H](OC/C=C/C#CC)B(O)O | 0.9 |

### C11H19BrO2S (±0.2 kcal/mol)

| isomer | relative enthalpy (kcal/mol) |
| --- | --- |
| CO[C@H]1C[C@]2(S)CCC[C@H](Br)[C@]2(OC)C1 | 0.0 |
| CO[C@H]1C[C@]2(S)CCC[C@@H](Br)[C@]2(OC)C1 | 1.3 |
| CO[C@H]1C[C@]2(S)CCC[C@H](Br)[C@@]2(OC)C1 | 1.6 |
| CO[C@H]1C[C@]2(S)CCC[C@@H](Br)[C@@]2(OC)C1 | 6.7 |

### C10H12N2O4 (±0.7 kcal/mol)

| isomer | relative enthalpy (kcal/mol) |
| --- | --- |
| NCC[C@H](C(=O)O)c1ccc([N+](=O)[O-])cc1 | 0.0 |
| COCN(C=O)Cc1ccc([N+](=O)[O-])cc1 | 21.5 |
| COCC[C@H](N=O)c1ccc([N+](=O)[O-])cc1 | 77.8 |

### C8H13NO2 (±0.2 kcal/mol)

| isomer | relative enthalpy (kcal/mol) |
| --- | --- |
| CC(=O)N/C(=C\CO)C1CC1 | 0.0 |
| CC(=O)N/C(=C/CO)C1CC1 | 3.3 |

### C6H9NO2 (±0.19 kcal/mol)

| isomer | relative enthalpy (kcal/mol) |
| --- | --- |
| C=C/C(O)=C/C(=O)CN | 0.0 |
| C=C/C(O)=C\C(=O)CN | 10.1 |

### C9H16N6OS (±0.3 kcal/mol)

| isomer | relative enthalpy (kcal/mol) |
| --- | --- |
| CS[C@]1(N)CC[C@H]1N(CC(C)=O)c1nnn[nH]1 | 0.0 |
| CS[C@]1(N)CC[C@@H]1N(CC(C)=O)c1nnn[nH]1 | 0.0 |